## Isomers (calculated, isolated molecules, 298.15 K)

### C6H10O3 (±0.8 kJ/mol)

{"isomer": "C#CC[C@@H](O)[C@@H](O)CO", "relative_enthalpy_kj_per_mol": 5}
{"isomer": "C#CC[C@@H](O)[C@H](O)CO", "relative_enthalpy_kj_per_mol": 0}

### C9H19N3 (±2 kJ/mol)

{"isomer": "C1CC[C@@H]2NCCCN[C@H]2NC1", "relative_enthalpy_kj_per_mol": 0}
{"isomer": "C=C(N)C1(N(C)C)CCNCC1", "relative_enthalpy_kj_per_mol": 32}
{"isomer": "CC(C)N1CC[C@@H]2NNC[C@@H]2C1", "relative_enthalpy_kj_per_mol": 46}

### C5H8ClN (±1.4 kJ/mol)

{"isomer": "NCCC=C=CCl", "relative_enthalpy_kj_per_mol": 74}
{"isomer": "C#CC[C@@H](N)CCl", "relative_enthalpy_kj_per_mol": 54}
{"isomer": "N=C(CCl)C1CC1", "relative_enthalpy_kj_per_mol": 0}
{"isomer": "NCC=C=CCCl", "relative_enthalpy_kj_per_mol": 64}
{"isomer": "C#CCC[C@@H](N)Cl", "relative_enthalpy_kj_per_mol": 37}

### C9H18N2O2 (±1 kJ/mol)

{"isomer": "CC(=O)N[C@@H]1C[C@H]1N(C)CCCO", "relative_enthalpy_kj_per_mol": 7}
{"isomer": "CC(=O)N[C@@H]1C[C@@H]1N(C)CCCO", "relative_enthalpy_kj_per_mol": 0}